**Electron affinities of radicals, calculated (isolated molecules, 298.15 K, ±0.4 kcal/mol)**

radical,anion,electron affinity (kcal/mol)
[O]CCCCCCBr,[O-]CCCCCCBr,50.8
C#CB[CH]C(C)=O,C#CB[CH-]C(C)=O,72.2
[C]#CBCC(C)=O,[C-]#CBCC(C)=O,87.1